**Proton affinity by substituent, computed (gas phase, 298.15 K, ±0.02 eV)**

substituent,molecule,product,proton affinity (eV)
formyl,CS(=O)(=O)c1cnc(C=O)cn1,CS(=O)(=O)c1c[nH+]c(C=O)cn1,8.693
hydroxy,CS(=O)(=O)c1cnc(O)cn1,CS(=O)(=O)c1c[nH+]c(O)cn1,8.716
cyclopropyl,CS(=O)(=O)c1cnc(C2CC2)cn1,CS(=O)(=O)c1c[nH+]c(C2CC2)cn1,9.088
benzyl,CS(=O)(=O)c1cnc(Cc2ccccc2)cn1,CS(=O)(=O)c1c[nH+]c(Cc2ccccc2)cn1,9.305
chloro,CS(=O)(=O)c1cnc(Cl)cn1,CS(=O)(=O)c1c[nH+]c(Cl)cn1,8.582
carbamoyl,CS(=O)(=O)c1cnc(C(N)=O)cn1,CS(=O)(=O)c1c[nH+]c(C(N)=O)cn1,8.808
cyano,CS(=O)(=O)c1cnc(C#N)cn1,CS(=O)(=O)c1c[nH+]c(C#N)cn1,8.291
ethyl,CCc1cnc(S(C)(=O)=O)cn1,CCc1cnc(S(C)(=O)=O)c[nH+]1,9.059
mercapto,CS(=O)(=O)c1cnc(S)cn1,CS(=O)(=O)c1c[nH+]c(S)cn1,8.791
vinyl,C=Cc1cnc(S(C)(=O)=O)cn1,C=Cc1cnc(S(C)(=O)=O)c[nH+]1,8.995
methoxycarbonyl,COC(=O)c1cnc(S(C)(=O)=O)cn1,COC(=O)c1cnc(S(C)(=O)=O)c[nH+]1,9.021
H,CS(=O)(=O)c1cnccn1,CS(=O)(=O)c1c[nH+]ccn1,8.807
methyl,Cc1cnc(S(C)(=O)=O)cn1,Cc1cnc(S(C)(=O)=O)c[nH+]1,9.001
trifluoromethyl,CS(=O)(=O)c1cnc(C(F)(F)F)cn1,CS(=O)(=O)c1c[nH+]c(C(F)(F)F)cn1,8.408
methylsulfonyl,CS(=O)(=O)c1cnc(S(C)(=O)=O)cn1,CS(=O)(=O)c1c[nH+]c(S(C)(=O)=O)cn1,8.633
nitro,CS(=O)(=O)c1cnc([N+](=O)[O-])cn1,CS(=O)(=O)c1c[nH+]c([N+](=O)[O-])cn1,8.300
acetamido,CC(=O)Nc1cnc(S(C)(=O)=O)cn1,CC(=O)Nc1cnc(S(C)(=O)=O)c[nH+]1,9.231
acetoxy,CC(=O)Oc1cnc(S(C)(=O)=O)cn1,CC(=O)Oc1cnc(S(C)(=O)=O)c[nH+]1,9.017
aminomethyl,CS(=O)(=O)c1cnc(CN)cn1,CS(=O)(=O)c1c[nH+]c(CN)cn1,9.394
tert-butyl,CC(C)(C)c1cnc(S(C)(=O)=O)cn1,CC(C)(C)c1cnc(S(C)(=O)=O)c[nH+]1,9.191
hydroxymethyl,CS(=O)(=O)c1cnc(CO)cn1,CS(=O)(=O)c1c[nH+]c(CO)cn1,9.143
bromo,CS(=O)(=O)c1cnc(Br)cn1,CS(=O)(=O)c1c[nH+]c(Br)cn1,8.638
isopropyl,CC(C)c1cnc(S(C)(=O)=O)cn1,CC(C)c1cnc(S(C)(=O)=O)c[nH+]1,9.123
phenyl,CS(=O)(=O)c1cnc(-c2ccccc2)cn1,CS(=O)(=O)c1c[nH+]c(-c2ccccc2)cn1,9.180
carboxy,CS(=O)(=O)c1cnc(C(=O)O)cn1,CS(=O)(=O)c1c[nH+]c(C(=O)O)cn1,8.764
dimethylamino,CN(C)c1cnc(S(C)(=O)=O)cn1,CN(C)c1cnc(S(C)(=O)=O)c[nH+]1,9.370
amino,CS(=O)(=O)c1cnc(N)cn1,CS(=O)(=O)c1c[nH+]c(N)cn1,9.045
methylthio,CSc1cnc(S(C)(=O)=O)cn1,CSc1cnc(S(C)(=O)=O)c[nH+]1,8.958
methoxy,COc1cnc(S(C)(=O)=O)cn1,COc1cnc(S(C)(=O)=O)c[nH+]1,8.868
acetyl,CC(=O)c1cnc(S(C)(=O)=O)cn1,CC(=O)c1cnc(S(C)(=O)=O)c[nH+]1,8.888
ethynyl,C#Cc1cnc(S(C)(=O)=O)cn1,C#Cc1cnc(S(C)(=O)=O)c[nH+]1,8.893
fluoro,CS(=O)(=O)c1cnc(F)cn1,CS(=O)(=O)c1c[nH+]c(F)cn1,8.346